## Bond dissociation enthalpy by substituent (calculated, isolated molecules, 298.15 K, ±3 kJ/mol)

substituent      molecule                          product                                   bond dissociation enthalpy (kJ/mol)
carbamoyl        CC(=O)NC(NC(=O)c1ccccc1)C(N)=O    CC(=O)NC([N]C(=O)c1ccccc1)C(N)=O + [H]    449
amino            CC(=O)NC(N)NC(=O)c1ccccc1         CC(=O)NC(N)[N]C(=O)c1ccccc1 + [H]         449
cyclopropyl      CC(=O)NC(NC(=O)c1ccccc1)C1CC1     CC(=O)NC([N]C(=O)c1ccccc1)C1CC1 + [H]     450
methyl           CC(=O)NC(C)NC(=O)c1ccccc1         CC(=O)NC(C)[N]C(=O)c1ccccc1 + [H]         451
acetyl           CC(=O)NC(NC(=O)c1ccccc1)C(C)=O    CC(=O)NC([N]C(=O)c1ccccc1)C(C)=O + [H]    452
trifluoromethyl  CC(=O)NC(NC(=O)c1ccccc1)C(F)(F)F  CC(=O)NC([N]C(=O)c1ccccc1)C(F)(F)F + [H]  453
formyl           CC(=O)NC(C=O)NC(=O)c1ccccc1       CC(=O)NC(C=O)[N]C(=O)c1ccccc1 + [H]       457
acetamido        CC(=O)NC(NC(C)=O)NC(=O)c1ccccc1   CC(=O)NC([N]C(=O)c1ccccc1)NC(C)=O + [H]   458
chloro           CC(=O)NC(Cl)NC(=O)c1ccccc1        CC(=O)NC(Cl)[N]C(=O)c1ccccc1 + [H]        458
methoxycarbonyl  COC(=O)C(NC(C)=O)NC(=O)c1ccccc1   COC(=O)C([N]C(=O)c1ccccc1)NC(C)=O + [H]   459
acetoxy          CC(=O)NC(NC(=O)c1ccccc1)OC(C)=O   CC(=O)NC([N]C(=O)c1ccccc1)OC(C)=O + [H]   462
fluoro           CC(=O)NC(F)NC(=O)c1ccccc1         CC(=O)NC(F)[N]C(=O)c1ccccc1 + [H]         467